## Computed heats of reaction (gas phase, 298.15 K, ±2 kJ/mol)

reaction: type; ΔH (kJ/mol)
- C=COCC(=C)O + BrBr (bromine) → C=C(O)COC(Br)CBr: addition of bromine to the C=C bond; -123.5
- C=COCC(=C)O + BrBr (bromine) → C=COCC(O)(Br)CBr: addition of bromine to the C=C bond; -114.9
- C=COCC(=C)O + Cl (hydrogen chloride) → C=COCC(C)(O)Cl: addition of hydrogen chloride to the C=C bond; -75.0
- C=COCC(=C)O + [H][H] (hydrogen) → C=C(O)COCC: hydrogenation of the C=C bond; -115.5
- C=COCC(=C)O + Cl (hydrogen chloride) → C=C(O)COC(C)Cl: addition of hydrogen chloride to the C=C bond; -73.0
- C=COCC(=C)O + Br (hydrogen bromide) → C=C(O)COC(C)Br: addition of hydrogen bromide to the C=C bond; -82.1
- C=COCC(=C)O + ClCl (chlorine) → C=COC(Cl)C(=C)O + Cl (hydrogen chloride): chlorination of a saturated carbon; -123.7
- C=COCC(=C)O + O (water) → C=COCC(C)(O)O: addition of water to the C=C bond; -76.6
- C=COCC(=C)S + Cl (hydrogen chloride) → C=C(S)COC(C)Cl: addition of hydrogen chloride to the C=C bond; -78.3
- C=COCC(=C)S + [H][H] (hydrogen) → C=COCC(C)S: hydrogenation of the C=C bond; -125.3
- C=COCC(=C)S + C=CC=C (1,3-butadiene) → C=COCC1(S)CC=CCC1: Diels-Alder reaction with 1,3-butadiene; -168.3
- C=COCC(=C)S + C (methane) → C=COCC + C=CS: exchange of groups with methane; 18.6
- C=COCC(=C)S + O (water) → C=C(S)COC(C)O: addition of water to the C=C bond; -70.3
- C=COCC(=C)S + C (methane) → C=C(C)S + C=COC (methyl vinyl ether): exchange of groups with methane; 16.0
- C=COCC(=C)S + Cl (hydrogen chloride) → C=COCC(S)CCl: addition of hydrogen chloride to the C=C bond; -60.6
- C=COCC(=C)S + [H][H] (hydrogen) → C=C(S)COCC: hydrogenation of the C=C bond; -118.5
- C=COCC(=C)S(C)=O + [H][H] (hydrogen) → C=C(COCC)S(C)=O: hydrogenation of the C=C bond; -116.1
- C=COCC(=C)S(C)=O + ClCl (chlorine) → C=COC(Cl)C(=C)S(C)=O + Cl (hydrogen chloride): chlorination of a saturated carbon; -121.3
- C=COCC(=C)S(C)=O + ClCl (chlorine) → C=COCC(=C)S(=O)CCl + Cl (hydrogen chloride): chlorination of a saturated carbon; -101.8
- C=COCC(=C)S(C)=O + BrBr (bromine) → C=COCC(Br)(CBr)S(C)=O: addition of bromine to the C=C bond; -106.1
- C=COCC(=C)S(C)=O + Cl (hydrogen chloride) → C=C(COCCCl)S(C)=O: addition of hydrogen chloride to the C=C bond; -46.5
- C=COCC(=C)S(C)=O + C=CC=C (1,3-butadiene) → C=C(COC1CC=CCC1)S(C)=O: Diels-Alder reaction with 1,3-butadiene; -159.1
- C=COCC(=C)S(C)=O + [H][H] (hydrogen) → C=COCC(C)S(C)=O: hydrogenation of the C=C bond; -128.9
- C=COCC(=C)S(C)=O + C=CC=C (1,3-butadiene) → C=COCC1(S(C)=O)CC=CCC1: Diels-Alder reaction with 1,3-butadiene; -173.0
- C=COCC(=C)[N+](=O)[O-] + BrBr (bromine) → C=C(COC(Br)CBr)[N+](=O)[O-]: addition of bromine to the C=C bond; -114.6
- C=COCC(=C)[N+](=O)[O-] + BrBr (bromine) → C=COCC(Br)(CBr)[N+](=O)[O-]: addition of bromine to the C=C bond; -96.4
- C=COCC(=C)[N+](=O)[O-] + ClCl (chlorine) → C=COC(Cl)C(=C)[N+](=O)[O-] + Cl (hydrogen chloride): chlorination of a saturated carbon; -115.4
- C=COCC(=C)[N+](=O)[O-] + C (methane) → C=C(C)[N+](=O)[O-] + C=COC (methyl vinyl ether): exchange of groups with methane; 10.0
- C=COCC(=C)[N+](=O)[O-] + O (water) → C=C(COCCO)[N+](=O)[O-]: addition of water to the C=C bond; -24.7
- C=COCC(=C)[N+](=O)[O-] + C (methane) → C=COCC + C=C[N+](=O)[O-]: exchange of groups with methane; 17.0
- C=COCC(=C)[N+](=O)[O-] + Br (hydrogen bromide) → C=C(COCCBr)[N+](=O)[O-]: addition of hydrogen bromide to the C=C bond; -51.9
- C=COCC(=C)[N+](=O)[O-] + Cl (hydrogen chloride) → C=COCC(C)(Cl)[N+](=O)[O-]: addition of hydrogen chloride to the C=C bond; -59.8
- C=COCC(=C)[SiH3] + Cl (hydrogen chloride) → C=C([SiH3])COC(C)Cl: addition of hydrogen chloride to the C=C bond; -71.8
- C=COCC(=C)[SiH3] + Br (hydrogen bromide) → C=COCC([SiH3])CBr: addition of hydrogen bromide to the C=C bond; -70.2
- C=COCC(=C)[SiH3] + [H][H] (hydrogen) → C=COCC(C)[SiH3]: hydrogenation of the C=C bond; -122.4
- C=COCC(=C)[SiH3] + C=CC=C (1,3-butadiene) → C=COCC1([SiH3])CC=CCC1: Diels-Alder reaction with 1,3-butadiene; -160.5
- C=COCC(=C)[SiH3] + Cl (hydrogen chloride) → C=COCC([SiH3])CCl: addition of hydrogen chloride to the C=C bond; -60.5
- C=COCC(=C)[SiH3] + C (methane) → C=COCC + C=C[SiH3]: exchange of groups with methane; 15.1
- C=COCC(=C)[SiH3] + ClCl (chlorine) → C=COC(Cl)C(=C)[SiH3] + Cl (hydrogen chloride): chlorination of a saturated carbon; -130.2
- C=COCC(=C)[SiH3] + O (water) → C=COCC(C)(O)[SiH3]: addition of water to the C=C bond; -42.3
- C#CCCB(C)C + ClCl (chlorine) → C#CCC(Cl)B(C)C + Cl (hydrogen chloride): chlorination of a saturated carbon; -126.1
- C#CCCB(C)C + [H][H] (hydrogen) → C=CCCB(C)C: hydrogenation of the C#C bond to C=C; -164.4
- C#CCCB(C)C + C (methane) → C#CC (propyne) + CCB(C)C: exchange of groups with methane; 12.0
- C#CCCB(C)C + ClCl (chlorine) → C#CCCB(C)CCl + Cl (hydrogen chloride): chlorination of a saturated carbon; -112.0